## Tautomers, calculated (isolated molecules, 298.15 K, ±0.7 kcal/mol)

tautomer A: tautomer B | ΔH (A to B) (kcal/mol) | ΔG (A to B) (kcal/mol)
CC(C)(C)c1cccc(C(O)=CC#N)c1: CC(C)(C)c1cccc(C(=O)CC#N)c1 | -3.5 | -3.6
CC(C)(C)c1cccc(C(O)=CC(=O)O)c1: CC(C)(C)c1cccc(C(=O)CC(=O)O)c1 | 2.1 | 1.3
CC(C)(C)c1cccc(C(=O)C=C(O)O)c1: CC(C)(C)c1cccc(C(=O)CC(=O)O)c1 | -4.5 | -5.2
CC(C)(C)c1cccc(C(O)=CC(N)=O)c1: CC(C)(C)c1cccc(C(=O)CC(N)=O)c1 | 0.2 | 0.1
CC(C)(C)c1cccc(C(=O)C=C(N)O)c1: CC(C)(C)c1cccc(C(=O)CC(N)=O)c1 | -4.1 | -4.8
CC(C)(C)c1cccc(C(O)=CC(=N)O)c1: CC(C)(C)c1cccc(C(=O)CC(N)=O)c1 | -13.7 | -14.5
CC(C)(C)c1cccc(C(=O)CC(=N)O)c1: CC(C)(C)c1cccc(C(=O)CC(N)=O)c1 | -13.7 | -13.8